Conformers, computed (gas phase, atoms numbered as in the SMILES, hydrogens last, machine-learned potential, ±0.1 kcal/mol)

**C#CC[C@H](O)C(=O)C[C@H]1CO1**

conformer: shape | energy above the lowest (kcal/mol)
1: C2-C3-C4-O5 60°; C3-C4-O5-H16 -74°; C3-C4-C6-O7 -28°; C4-C6-C8-C9 -92°; C6-C8-C9-C10 -26°; hydrogen bond O5-H···O11 1.96 Å | 0.00
2: C2-C3-C4-O5 72°; C3-C4-O5-H16 -124°; C3-C4-C6-O7 126°; C4-C6-C8-C9 -170°; C6-C8-C9-C10 95°; hydrogen bond O5-H···O7 1.99 Å | 0.47
3: C2-C3-C4-O5 -163°; C3-C4-O5-H16 -124°; C3-C4-C6-O7 120°; C4-C6-C8-C9 -169°; C6-C8-C9-C10 95°; hydrogen bond O5-H···O7 1.95 Å | 0.72
4: C2-C3-C4-O5 74°; C3-C4-O5-H16 -123°; C3-C4-C6-O7 126°; C4-C6-C8-C9 -82°; C6-C8-C9-C10 -24°; hydrogen bond O5-H···O7 1.98 Å | 0.84
5: C2-C3-C4-O5 -163°; C3-C4-O5-H16 -119°; C3-C4-C6-O7 113°; C4-C6-C8-C9 -94°; C6-C8-C9-C10 -38°; hydrogen bond O5-H···O7 1.97 Å | 0.89

**NC(=O)O[C@]1(F)C[C@@H](Cl)C[C@H]1CN[C@@H](O)c1cnn[nH]1**

1: H21-N1-C2-O3 158°; N1-C2-O4-C5 -174°; C2-O4-C5-F6 178°; C10-C11-C12-N13 -146°; C11-C12-N13-C14 -86° | 0.00
2: H21-N1-C2-O3 5°; N1-C2-O4-C5 -179°; C2-O4-C5-F6 174°; C10-C11-C12-N13 173°; C11-C12-N13-C14 67° | 0.47
3: H21-N1-C2-O3 -11°; N1-C2-O4-C5 180°; C2-O4-C5-F6 174°; C10-C11-C12-N13 -64°; C11-C12-N13-C14 179° | 1.11
4: H21-N1-C2-O3 160°; N1-C2-O4-C5 158°; C2-O4-C5-F6 -174°; C10-C11-C12-N13 -164°; C11-C12-N13-C14 -100° | 1.33
5: H21-N1-C2-O3 0°; N1-C2-O4-C5 178°; C2-O4-C5-F6 -50°; C10-C11-C12-N13 61°; C11-C12-N13-C14 -168°; hydrogen bond N20-H···O3 1.92 Å | 1.70

**CC(C)(C)N1C[C@H](C(N)=O)CC1=O**

1: C1-C2-N5-C6 96°; C6-C7-C8-N9 129°; C7-C8-N9-H26 174° | 0.00
2: C1-C2-N5-C6 146°; C6-C7-C8-N9 -42°; C7-C8-N9-H26 -173° | 0.18
3: C1-C2-N5-C6 95°; C6-C7-C8-N9 -177°; C7-C8-N9-H26 175° | 0.40
4: C1-C2-N5-C6 -101°; C6-C7-C8-N9 -178°; C7-C8-N9-H26 10° | 0.58

**O=C(O)[C@H]1CO[C@@H](S)C1**

1: O1-C2-O3-H10 1°; O1-C2-C4-C5 -94°; O6-C7-S8-H15 94° | 0.00
2: O1-C2-O3-H10 0°; O1-C2-C4-C5 -2°; O6-C7-S8-H15 -64° | 0.81
3: O1-C2-O3-H10 0°; O1-C2-C4-C5 27°; O6-C7-S8-H15 -53° | 0.82
4: O1-C2-O3-H10 1°; O1-C2-C4-C5 -108°; O6-C7-S8-H15 74° | 1.20

**Cc1ccc([C@H]2C[C@H]2c2ccco2)cc1**

1: C4-C5-C6-C7 43°; C7-C8-C9-C10 -13° | 0.00
2: C4-C5-C6-C7 -139°; C7-C8-C9-C10 -168° | 0.37
3: C4-C5-C6-C7 -134°; C7-C8-C9-C10 -168° | 0.38

**O=C(O)CN(CC(F)F)c1nn[nH]n1**

1: O1-C2-O3-H15 0°; O1-C2-C4-N5 0°; C2-C4-N5-C6 -90°; C4-N5-C6-C7 67°; N5-C6-C7-F8 170° | 0.00
2: O1-C2-O3-H15 0°; O1-C2-C4-N5 5°; C2-C4-N5-C6 -74°; C4-N5-C6-C7 -119°; N5-C6-C7-F8 64° | 0.17
3: O1-C2-O3-H15 2°; O1-C2-C4-N5 -175°; C2-C4-N5-C6 -77°; C4-N5-C6-C7 -116°; N5-C6-C7-F8 -177° | 1.68
4: O1-C2-O3-H15 -1°; O1-C2-C4-N5 178°; C2-C4-N5-C6 -95°; C4-N5-C6-C7 73°; N5-C6-C7-F8 -69° | 1.71